Computed vibrations (gas phase, harmonic):

CC(=O)Nc1cccc2nnncc12, C9H8N4O

Harmonic vibrations (cm^-1): 16, 25, 61, 123, 145, 168, 260, 265, 334, 392, 438, 450, 490, 509, 532, 574, 578, 609, 685, 688, 782, 788, 822, 848, 879, 909, 930, 944, 973, 1011, 1013, 1060, 1077, 1114, 1174, 1218, 1259, 1277, 1296, 1314, 1396, 1401, 1410, 1462, 1481, 1490, 1496, 1572, 1578, 1631, 1661, 1777, 3053, 3126, 3151, 3176, 3198, 3224, 3258, 3657
Zero-point energy: 4.478 eV
Entropy at 298.15 K (vibrations below 60 cm^-1 counted as 60): 452.1 J/(mol K)
Rotational constants (GHz): 1.392, 0.478, 0.356

CC(=O)Nc1ccccc1/C(=N\O)NC(=O)CC(F)(F)F, C12H12F3N3O3

Harmonic vibrations (cm^-1): 16, 23, 35, 42, 46, 64, 69, 88, 93, 109, 142, 171, 214, 233, 262, 294, 310, 329, 347, 357, 390, 398, 432, 474, 503, 518, 520, 536, 539, 541, 564, 592, 627, 630, 654, 681, 697, 742, 747, 770, 827, 862, 867, 887, 930, 959, 968, 978, 1002, 1021, 1032, 1057, 1067, 1091, 1115, 1163, 1180, 1192, 1252, 1257, 1278, 1289, 1310, 1316, 1331, 1358, 1384, 1389, 1404, 1467, 1476, 1484, 1498, 1515, 1532, 1569, 1634, 1654, 1692, 1765, 1785, 3054, 3085, 3131, 3160, 3162, 3185, 3194, 3211, 3249, 3618, 3621, 3836
Zero-point energy: 6.580 eV
Entropy at 298.15 K (vibrations below 60 cm^-1 counted as 60): 622.3 J/(mol K)
Rotational constants (GHz): 0.536, 0.170, 0.158

CC(=O)Nc1ccccc1C(=O)Nc1cnc(F)cn1, C13H11FN4O2

Harmonic vibrations (cm^-1): 22, 36, 44, 49, 66, 80, 91, 126, 160, 171, 209, 246, 276, 331, 362, 391, 407, 427, 440, 458, 476, 534, 548, 559, 578, 603, 628, 644, 665, 702, 715, 758, 770, 784, 799, 815, 858, 896, 901, 916, 923, 953, 974, 976, 1012, 1026, 1041, 1059, 1073, 1109, 1166, 1184, 1198, 1249, 1261, 1273, 1290, 1306, 1325, 1333, 1341, 1396, 1407, 1476, 1485, 1492, 1498, 1506, 1557, 1578, 1609, 1634, 1637, 1650, 1715, 1761, 3057, 3135, 3162, 3182, 3195, 3208, 3213, 3256, 3262, 3523, 3622
Zero-point energy: 6.313 eV
Entropy at 298.15 K (vibrations below 60 cm^-1 counted as 60): 565.0 J/(mol K)
Rotational constants (GHz): 0.680, 0.156, 0.130

CC(=O)Nc1ccccc1C(C)(C)CCCO, C14H21NO2

Harmonic vibrations (cm^-1): 29, 41, 49, 54, 82, 90, 100, 158, 173, 214, 232, 242, 251, 264, 311, 325, 340, 353, 365, 394, 402, 439, 484, 489, 519, 546, 561, 578, 598, 658, 694, 706, 763, 765, 787, 850, 866, 886, 898, 927, 951, 959, 983, 985, 998, 1020, 1022, 1057, 1061, 1072, 1084, 1107, 1110, 1149, 1151, 1182, 1208, 1232, 1246, 1254, 1264, 1291, 1305, 1316, 1324, 1349, 1377, 1398, 1401, 1403, 1421, 1457, 1478, 1479, 1483, 1491, 1494, 1496, 1505, 1514, 1520, 1529, 1533, 1552, 1621, 1649, 1753, 3028, 3031, 3033, 3036, 3045, 3052, 3075, 3089, 3105, 3111, 3115, 3118, 3128, 3143, 3157, 3184, 3197, 3210, 3224, 3544, 3849
Zero-point energy: 9.001 eV
Entropy at 298.15 K (vibrations below 60 cm^-1 counted as 60): 564.2 J/(mol K)
Rotational constants (GHz): 0.515, 0.436, 0.361

CC(=O)Nc1ccccc1[C@H](O)Cc1nnn[nH]1, C11H13N5O2

Harmonic vibrations (cm^-1): 41, 50, 65, 78, 86, 103, 118, 124, 154, 211, 222, 303, 317, 342, 355, 400, 456, 468, 501, 527, 532, 543, 575, 628, 632, 669, 685, 714, 752, 758, 773, 805, 862, 869, 893, 918, 969, 987, 988, 1009, 1010, 1028, 1062, 1068, 1075, 1089, 1089, 1114, 1125, 1177, 1185, 1214, 1249, 1256, 1273, 1284, 1304, 1310, 1335, 1358, 1398, 1409, 1449, 1476, 1479, 1486, 1490, 1494, 1520, 1536, 1599, 1628, 1651, 1731, 3058, 3064, 3093, 3139, 3158, 3162, 3187, 3197, 3211, 3222, 3491, 3624, 3700
Zero-point energy: 6.679 eV
Entropy at 298.15 K (vibrations below 60 cm^-1 counted as 60): 533.4 J/(mol K)
Rotational constants (GHz): 0.547, 0.402, 0.344

CC(=O)Nc1ccccc1CNc1ccccn1, C14H15N3O

Harmonic vibrations (cm^-1): 8, 25, 68, 80, 89, 96, 128, 149, 187, 210, 234, 302, 316, 350, 358, 408, 417, 445, 513, 527, 538, 569, 592, 603, 620, 638, 668, 743, 753, 757, 772, 785, 816, 840, 858, 860, 895, 964, 970, 980, 984, 1000, 1004, 1006, 1017, 1060, 1062, 1071, 1097, 1125, 1140, 1170, 1178, 1215, 1238, 1263, 1282, 1298, 1319, 1329, 1350, 1367, 1392, 1402, 1450, 1475, 1489, 1490, 1498, 1521, 1525, 1557, 1598, 1621, 1645, 1659, 1666, 1763, 3051, 3053, 3122, 3124, 3163, 3172, 3174, 3184, 3188, 3200, 3206, 3223, 3258, 3441, 3655
Zero-point energy: 7.357 eV
Entropy at 298.15 K (vibrations below 60 cm^-1 counted as 60): 533.1 J/(mol K)
Rotational constants (GHz): 0.658, 0.308, 0.227